## Bond lengths and angles of c1cc(/N=N/[C@H]2CC[C@@H]3SCSC[C@@H]3N2)nnn1 (calculated, gas phase, atoms numbered as in the SMILES, hydrogens last)

| bond | length (Å) |
| --- | --- |
| C1:C2 | 1.378 |
| C2:C3 | 1.381 |
| C3-N4 | 1.428 |
| N4=N5 | 1.242 |
| N5-C6 | 1.481 |
| C6-C7 | 1.520 |
| C7-C8 | 1.522 |
| C8-C9 | 1.527 |
| C9-S10 | 1.829 |
| S10-C11 | 1.798 |
| C11-S12 | 1.808 |
| S12-C13 | 1.816 |
| C13-C14 | 1.522 |
| C14-N15 | 1.461 |
| C3:N16 | 1.331 |
| N16:N17 | 1.324 |
| N17:N18 | 1.319 |
| N18:C1 | 1.339 |
| N15-C6 | 1.439 |
| C14-C9 | 1.528 |
| C1-H19 | 1.080 |
| C2-H20 | 1.079 |
| C6-H21 | 1.092 |
| C7-H22 | 1.091 |
| C7-H23 | 1.090 |
| C8-H24 | 1.090 |
| C8-H25 | 1.093 |
| C9-H26 | 1.091 |
| C11-H27 | 1.084 |
| C11-H28 | 1.089 |
| C13-H29 | 1.090 |
| C13-H30 | 1.090 |
| C14-H31 | 1.098 |
| N15-H32 | 1.012 |

| angle | value (degrees) |
| --- | --- |
| C2-C1-N18 | 122.3 |
| C1-C2-C3 | 114.4 |
| C2-C3-N4 | 119.1 |
| C2-C3-N16 | 122.7 |
| N4-C3-N16 | 118.1 |
| C3-N4-N5 | 112.5 |
| N4-N5-C6 | 112.1 |
| N5-C6-C7 | 108.7 |
| N5-C6-N15 | 109.6 |
| C7-C6-N15 | 110.2 |
| C6-C7-C8 | 111.3 |
| C7-C8-C9 | 111.4 |
| C8-C9-S10 | 112.3 |
| C8-C9-C14 | 110.3 |